Conformers of C[Si](C)(C)CS(N)(=O)=O, calculated (gas phase, atoms numbered as in the SMILES, hydrogens last, from a machine-learned potential, ±0.4 kJ/mol)

conformer	shape	relative energy (kJ/mol)
1	C1-Si2-C5-S6 61°; Si2-C5-S6-N7 -180°; C5-S6-N7-H21 -118°	0.00
2	C1-Si2-C5-S6 -43°; Si2-C5-S6-N7 76°; C5-S6-N7-H21 125°	1.99